Reaction enthalpies from bond strengths, computed (isolated molecules, 298.15 K, bond dissociation enthalpies in kJ/mol, ±2 kJ/mol)

NCc1cocc1C(F)(F)F + N (ammonia) -> NN (hydrazine) + Cc1cocc1C(F)(F)F: ΔH 104 kJ/mol
  broken: N-C in NCc1cocc1C(F)(F)F 312, N-H in N (ammonia) 449
  formed: N-N in NN (hydrazine) 274, C-H in Cc1cocc1C(F)(F)F 383